Electron affinities of radicals (calculated, isolated molecules, 298.15 K, ±0.6 kcal/mol):

radical: anion | electron affinity (kcal/mol)
- [C]#Cc1c(OC(C)=O)cccc1C(N)=O: [C-]#Cc1c(OC(C)=O)cccc1C(N)=O | 92.3
- C#Cc1c(OC([CH2])=O)cccc1C(N)=O: C#Cc1c(OC([CH2-])=O)cccc1C(N)=O | 54.0
- C#Cc1c(OC(C)=O)cccc1C([NH])=O: C#Cc1c(OC(C)=O)cccc1C([NH-])=O | 73.0
- CC(=C[NH])C1CC1: CC(=C[NH-])C1CC1 | 23.4
- [CH2]C(=O)C(=O)C=CC=C: C=CC=CC(=O)C([CH2-])=O | 54.4
- [NH]CC1CCCC(c2ccccc2)C1: [NH-]CC1CCCC(c2ccccc2)C1 | 20.0
- COCOC(=O)c1cccc([N]C(C)=O)c1: COCOC(=O)c1cccc([N-]C(C)=O)c1 | 68.0
- [CH2]C(=O)Nc1cccc(C(=O)OCOC)c1: [CH2-]C(=O)Nc1cccc(C(=O)OCOC)c1 | 48.9
- C=C[CH]C(=O)C(O)C(=O)O: C=C[CH-]C(=O)C(O)C(=O)O | 60.9
- C=CCC(=O)[C](O)C(=O)O: C=CCC(=O)[C-](O)C(=O)O | 55.9
- C=CCC(=O)C(O)C([O])=O: C=CCC(=O)C(O)C(=O)[O-] | 99.5
- CC(C)(C)[CH]C(=O)NCC=O: CC(C)(C)[CH-]C(=O)NCC=O | 42.4
- CC(C)(C)CC(=O)[N]CC=O: CC(C)(C)CC(=O)[N-]CC=O | 74.4
- CC(C)(C)CC(=O)N[CH]C=O: CC(C)(C)CC(=O)N[CH-]C=O | 44.0
- OCCC1=CC=C[N]1: OCCc1ccc[n-]1 | 59.0
- [NH]c1ccc(Cc2ccccc2)[nH]1: [NH-]c1ccc(Cc2ccccc2)[nH]1 | 23.7
- NC1=CC=C(Cc2ccccc2)[N]1: Nc1ccc(Cc2ccccc2)[n-]1 | 37.6
- [CH2]S(=O)C1C(=O)OCC1c1ccccc1: [CH2-]S(=O)C1C(=O)OCC1c1ccccc1 | 54.1
- CS(=O)[C]1C(=O)OCC1c1ccccc1: CS(=O)[C-]1C(=O)OCC1c1ccccc1 | 63.3